Geometry of CN(c1cc[nH]c1)c1ccc2cncnc2c1, C13H12N4, calculated (isolated molecules, Å, at the energy minimum)

29
C13H12N4
C 0.508 2.231 1.365
N 0.110 1.495 0.178
C 0.713 1.903 -1.036
C 1.947 1.439 -1.577
C 2.156 2.129 -2.744
N 1.105 2.988 -2.920
C 0.215 2.858 -1.890
C -0.260 0.169 0.324
C -0.582 -0.589 -0.845
C -0.991 -1.886 -0.750
C -1.107 -2.510 0.516
C -1.519 -3.840 0.711
N -1.619 -4.393 1.901
C -1.292 -3.589 2.945
N -0.894 -2.339 2.911
C -0.794 -1.769 1.676
C -0.365 -0.432 1.568
H 0.707 3.258 1.076
H -0.296 2.223 2.099
H 1.409 1.813 1.828
H 2.587 0.683 -1.158
H 2.959 2.081 -3.456
H 1.000 3.617 -3.693
H -0.689 3.437 -1.837
H -0.501 -0.112 -1.811
H -1.236 -2.447 -1.643
H -1.771 -4.458 -0.145
H -1.375 -4.044 3.923
H -0.125 0.085 2.484

Rotational constants (GHz): 1.421, 0.242, 0.219